Reaction energies (computed, gas phase, 298.15 K, ±0.03 eV):

{"reaction": "CC(=O)CC(O)CC1CC1 + hydrogen, [H][H] → CC(O)CC(O)CC1CC1", "type": "hydrogenation of the C=O bond", "heat_of_reaction_ev": -0.559, "delta_g_ev": -0.132}
{"reaction": "CC(=O)CC(O)CC1CC1 → CC(=O)CC=CC1CC1 + water, O", "type": "loss of water", "heat_of_reaction_ev": 0.561, "delta_g_ev": 0.064}
{"reaction": "CC(=O)CC(O)CC1CC1 + hydrogen, [H][H] → CCCCC(O)CC(C)=O", "type": "opening of the three-membered ring with hydrogen", "heat_of_reaction_ev": -1.532, "delta_g_ev": -1.196}
{"reaction": "CC(=O)CC(O)CC1CC1 + methane, C → ethane, CC + O=CCC(O)CC1CC1", "type": "exchange of groups with methane", "heat_of_reaction_ev": 0.452, "delta_g_ev": 0.432}
{"reaction": "CC(=O)CC(O)CNC(C)=O + methylamine, CN → CN=C(C)CC(O)CNC(C)=O + water, O", "type": "imine formation with methylamine", "heat_of_reaction_ev": -0.039, "delta_g_ev": 0.014}
{"reaction": "CC(=O)CC(O)CNC(C)=O + hydrogen cyanide, C#N → CC(=O)NCC(O)CC(C)(O)C#N", "type": "addition of hydrogen cyanide to the carbonyl group", "heat_of_reaction_ev": -0.415, "delta_g_ev": 0.049}
{"reaction": "CC(=O)CC(O)CNC(C)=O + methanol, CO → COC(C)(O)CC(O)CNC(C)=O", "type": "addition of methanol to the carbonyl group", "heat_of_reaction_ev": -0.325, "delta_g_ev": 0.225}
{"reaction": "CC(=O)CC(O)CNC(C)=O + hydroxylamine, NO → CC(=O)NCC(O)CC(C)=NO + water, O", "type": "oxime formation", "heat_of_reaction_ev": -0.403, "delta_g_ev": -0.337}
{"reaction": "CC(=O)CC(O)COS(C)(=O)=O + methane, C → CC(=O)CC(C)O + methyl methanesulfonate, COS(C)(=O)=O", "type": "exchange of groups with methane", "heat_of_reaction_ev": 0.247, "delta_g_ev": 0.061}
{"reaction": "CC(=O)CC(O)COS(C)(=O)=O + methylamine, CN → CN=C(C)CC(O)COS(C)(=O)=O + water, O", "type": "imine formation with methylamine", "heat_of_reaction_ev": -0.094, "delta_g_ev": -0.070}
{"reaction": "CC(=O)CC(O)COS(C)(=O)=O + water, O → CC(=O)CC(O)CO + CS(=O)(=O)O", "type": "hydrolysis of the sulfonate or sulfate", "heat_of_reaction_ev": 0.140, "delta_g_ev": 0.017}
{"reaction": "CC(=O)CC(O)COS(C)(=O)=O + water, O → CC(O)(O)CC(O)COS(C)(=O)=O", "type": "hydration of the carbonyl group", "heat_of_reaction_ev": -0.283, "delta_g_ev": 0.229}
{"reaction": "CC(=O)NCC(O)CC(C)C + chlorine, ClCl → CC(=O)NCC(O)(Cl)CC(C)C + hydrogen chloride, Cl", "type": "chlorination of a saturated carbon", "heat_of_reaction_ev": -1.572, "delta_g_ev": -1.508}
{"reaction": "CC(=O)NCC(O)CC(C)C → CC(=O)NCC=CC(C)C + water, O", "type": "loss of water", "heat_of_reaction_ev": 0.521, "delta_g_ev": 0.000}
{"reaction": "CC(=O)NCC(O)CC(C)C + methane, C → CC(C)CC(C)O + N-methylacetamide, CNC(C)=O", "type": "exchange of groups with methane", "heat_of_reaction_ev": 0.269, "delta_g_ev": 0.116}
{"reaction": "CC(=O)NCC(O)CC(C)C → CC(=O)NC=CCC(C)C + water, O", "type": "loss of water", "heat_of_reaction_ev": 0.373, "delta_g_ev": -0.124}